## Heats of reaction (computed, gas phase, 298.15 K, ±4 kJ/mol)

reaction: ΔH (kJ/mol)
C#CC=CC(=O)Cc1ccc(OC)cc1 + C -> C#CC + C=CC(=O)Cc1ccc(OC)cc1: 25
C#CC=CC(=O)Cc1ccc(OC)cc1 + O[N+](=O)[O-] -> C#CC=CC(=O)Cc1ccc(OC)c([N+](=O)[O-])c1 + O: -103